Computed proton affinities (isolated molecules, 298.15 K, machine-learned potential, ±1.7 kJ/mol):

**CC(=N)CN**

ion formed: atom, proton affinity (kJ/mol)
- CC(=[NH2+])CN: N, 969.4

**CC(=N)CO**

- CC(=[NH2+])CO: N, 938.2